Relaxed molecules, calculated positions (Å). Atoms in no particular order

atom x y z
H1 -4.07 1.96 3.09
C2 -3.06 1.04 1.47
H3 2.13 -2.09 -1.65
O4 -3.19 -0.11 0.72
C5 -0.44 -0.44 -1.74
O6 -2.21 1.86 1.32
C7 2.33 0.98 -0.24
C8 3.42 -1.57 -0.02
C9 1.91 -0.02 -1.11
O10 -2.76 -1.61 -0.78
H11 -4.11 0.18 3.11
H12 -5.13 1.05 1.98
Cl13 5.03 -0.88 2.04
C14 0.84 0.24 -2.14
H15 1.91 1.97 -0.32
H16 1.14 -0.16 -3.11
H17 -2.08 -1.83 -1.49
C18 3.83 -0.55 0.83
C19 -2.34 -0.48 -0.26
H20 3.62 1.50 1.41
H21 0.67 1.31 -2.23
C22 -4.16 1.07 2.49
H23 3.85 -2.56 0.07
H24 -0.89 1.08 -0.22
O25 -0.77 -1.51 -2.29
C26 3.29 0.72 0.74
C27 -1.21 0.16 -0.68
C28 2.46 -1.30 -0.99

Bonds of each atom but hydrogen, with their lengths:
C2: O4 1.38, O6 1.19, C22 1.50
O4: C2 1.38, C19 1.35
C5: C14 1.50, O25 1.25, C27 1.44
O6: C2 1.19
C7: C9 1.39, H15 1.08, C26 1.40
C8: C18 1.39, H23 1.08, C28 1.39
C9: C7 1.39, C14 1.51, C28 1.40
O10: H17 1.01, C19 1.31
Cl13: C18 1.74
C14: C5 1.50, C9 1.51, H16 1.09, H21 1.09
C18: C8 1.39, Cl13 1.74, C26 1.38
C19: O4 1.35, O10 1.31, C27 1.36
C22: H1 1.08, C2 1.50, H11 1.09, H12 1.10
O25: C5 1.25
C26: C7 1.40, C18 1.38, H20 1.08
C27: C5 1.44, C19 1.36, H24 1.08
C28: H3 1.08, C8 1.39, C9 1.40

Double bonds: C2=O6, C5=O25, C19=C27
Aromatic bonds: C7:C9, C7:C26, C8:C18, C8:C28, C9:C28, C18:C26

SMILES: CC(=O)O/C(O)=C/C(=O)Cc1ccc(Cl)cc1

Atoms in the order of the SMILES: C22, C2, O6, O4, C19, O10, C27, C5, O25, C14, C9, C7, C26, C18, Cl13, C8, C28

atom x y z
H1 3.74 -4.67 0.89
C2 0.58 3.14 -0.20
H3 0.19 -2.88 -1.24
C4 -0.22 -3.33 -0.33
C5 -1.67 1.61 -0.69
C6 2.06 -4.11 0.33
C7 0.68 -2.91 1.97
C8 -1.75 3.00 -0.73
C9 -0.63 3.79 -0.49
H10 0.64 -0.91 -0.45
H11 1.47 3.73 -0.02
H12 -2.36 -0.90 0.22
H13 -0.25 5.74 0.33
C14 -1.38 -1.30 -0.01
C15 0.66 1.76 -0.16
H16 -1.73 5.63 -0.63
H17 -0.24 -2.40 2.25
H18 -0.16 5.66 -1.43
O19 2.20 -4.59 -0.77
H20 -0.54 -4.34 -0.59
O21 -1.39 -2.65 0.08
O22 3.01 -4.18 1.28
C23 0.83 -3.41 0.74
C24 -0.35 -0.50 -0.30
H25 -2.69 3.47 -0.96
H26 -2.55 1.03 -0.92
C27 -0.47 0.96 -0.39
C28 -0.70 5.29 -0.56
H29 1.46 -3.01 2.71
H30 1.60 1.28 0.07

Bonds of each atom but hydrogen, with their lengths:
C2: C9 1.40, H11 1.08, C15 1.38
C4: H3 1.09, H20 1.09, O21 1.41, C23 1.50
C5: C8 1.39, H26 1.08, C27 1.40
C6: O19 1.21, O22 1.35, C23 1.47
C7: H17 1.09, C23 1.34, H29 1.08
C8: C5 1.39, C9 1.39, H25 1.08
C9: C2 1.40, C8 1.39, C28 1.50
C14: H12 1.08, O21 1.35, C24 1.34
C15: C2 1.38, C27 1.40, H30 1.08
O19: C6 1.21
O21: C4 1.41, C14 1.35
O22: H1 0.96, C6 1.35
C23: C4 1.50, C6 1.47, C7 1.34
C24: H10 1.08, C14 1.34, C27 1.47
C27: C5 1.40, C15 1.40, C24 1.47
C28: C9 1.50, H13 1.09, H16 1.09, H18 1.09

Double bonds: C6=O19, C7=C23, C14=C24
Aromatic bonds: C2:C9, C2:C15, C5:C8, C5:C27, C8:C9, C15:C27

SMILES: C=C(CO/C=C/c1ccc(C)cc1)C(=O)O

Atoms in the order of the SMILES: C7, C23, C4, O21, C14, C24, C27, C15, C2, C9, C28, C8, C5, C6, O19, O22

atom x y z
N1 -1.79 -0.73 1.24
H2 0.64 1.12 0.48
C3 0.02 0.52 -0.17
H4 -0.46 1.18 -0.89
S5 1.05 -0.62 -1.15
H6 1.53 -1.30 -0.11
C7 -1.00 -0.17 0.61

Bonds of each atom but hydrogen, with their lengths:
N1: C7 1.16
C3: H2 1.08, H4 1.09, S5 1.82, C7 1.46
S5: C3 1.82, H6 1.33
C7: N1 1.16, C3 1.46

Triple bond: N1#C7

SMILES: N#CCS

Atoms in the order of the SMILES: N1, C7, C3, S5

atom x y z
C1 1.64 -0.19 -0.46
O2 -0.77 -1.52 -0.89
H3 1.74 -1.13 0.11
H4 0.27 0.68 1.00
H5 -2.21 1.16 0.27
H6 -2.83 -1.76 0.90
H7 0.17 1.40 -0.60
C8 -2.81 -0.70 1.14
O9 1.69 -0.47 -1.86
F10 -1.99 -0.54 2.26
H11 3.12 1.20 1.38
H12 4.37 0.21 -0.43
H13 1.02 -1.14 -2.02
Si14 3.12 0.90 -0.07
H15 -3.81 -0.37 1.42
C16 -2.25 0.10 0.00
C17 -0.88 -0.42 -0.38
H18 -2.91 -0.02 -0.87
H19 3.01 2.17 -0.82
C20 0.31 0.45 -0.07

Bonds of each atom but hydrogen, with their lengths:
C1: H3 1.10, O9 1.43, Si14 1.88, C20 1.53
O2: C17 1.22
C8: H6 1.09, F10 1.40, H15 1.09, C16 1.50
O9: C1 1.43, H13 0.96
F10: C8 1.40
Si14: C1 1.88, H11 1.48, H12 1.47, H19 1.48
C16: H5 1.09, C8 1.50, C17 1.51, H18 1.10
C17: O2 1.22, C16 1.51, C20 1.51
C20: C1 1.53, H4 1.10, H7 1.10, C17 1.51

Double bond: O2=C17

SMILES: O=C(CCF)C[C@@H](O)[SiH3]

Atoms in the order of the SMILES: O2, C17, C16, C8, F10, C20, C1, O9, Si14

atom x y z
H1 1.65 -3.31 -2.27
C2 0.06 2.11 2.48
H3 -2.10 -2.33 -0.46
H4 2.24 -0.90 -2.33
C5 -0.43 -0.11 3.87
H6 0.95 2.60 2.88
N7 -0.38 2.37 0.13
H8 -1.07 1.78 -1.72
H9 -0.53 -4.03 -1.34
C10 1.30 -1.23 -1.92
H11 1.04 1.02 0.82
C12 0.40 -0.28 -1.43
H13 -1.50 0.05 -0.48
H14 0.28 2.93 -1.73
O15 0.83 1.02 -1.50
C16 -0.27 -2.98 -1.37
H17 -0.77 2.82 2.56
C18 -0.22 0.91 3.26
C19 -0.12 2.04 -1.25
C20 -1.15 -2.03 -0.87
C21 0.29 1.78 1.04
C22 -0.82 -0.67 -0.90
H23 -0.63 -1.00 4.41
C24 0.96 -2.57 -1.89

Bonds of each atom but hydrogen, with their lengths:
C2: H6 1.09, H17 1.10, C18 1.46, C21 1.50
C5: C18 1.21, H23 1.06
N7: C19 1.44, C21 1.27
C10: H4 1.08, C12 1.40, C24 1.38
C12: C10 1.40, O15 1.37, C22 1.39
O15: C12 1.37, C19 1.42
C16: H9 1.08, C20 1.39, C24 1.40
C18: C2 1.46, C5 1.21
C19: N7 1.44, H8 1.09, H14 1.09, O15 1.42
C20: H3 1.08, C16 1.39, C22 1.40
C21: C2 1.50, N7 1.27, H11 1.09
C22: C12 1.39, H13 1.08, C20 1.40
C24: H1 1.08, C10 1.38, C16 1.40

Double bond: N7=C21
Triple bond: C5#C18
Aromatic bonds: C10:C12, C10:C24, C12:C22, C16:C20, C16:C24, C20:C22

SMILES: C#CC/C=N/COc1ccccc1

Atoms in the order of the SMILES: C5, C18, C2, C21, N7, C19, O15, C12, C22, C20, C16, C24, C10

atom x y z
H1 2.72 -1.79 1.09
C2 0.74 -3.32 0.68
C3 -1.27 -1.43 1.09
C4 2.42 -0.81 0.76
H5 -0.83 -1.35 2.08
H6 0.37 3.22 -1.07
H7 1.01 -3.10 1.71
P8 0.00 -1.88 -0.17
C9 -1.78 3.02 -0.95
H10 3.13 -0.01 0.90
C11 -0.12 1.15 -1.03
H12 -2.04 -2.20 1.09
H13 -1.73 -0.48 0.82
H14 -2.00 4.03 -1.28
H15 -0.39 2.62 -2.54
H16 -2.57 2.37 -1.32
C17 1.23 -0.57 0.18
H18 0.00 -4.12 0.67
H19 -1.82 3.01 0.14
H20 1.61 1.56 0.07
H21 1.62 -3.67 0.14
C22 -0.42 2.56 -1.44
H23 -0.81 0.39 -1.38
C24 0.92 0.79 -0.26

Bonds of each atom but hydrogen, with their lengths:
C2: H7 1.09, P8 1.83, H18 1.09, H21 1.09
C3: H5 1.09, P8 1.84, H12 1.09, H13 1.09
C4: H1 1.08, H10 1.08, C17 1.35
P8: C2 1.83, C3 1.84, C17 1.83
C9: H14 1.09, H16 1.09, H19 1.09, C22 1.52
C11: C22 1.50, H23 1.08, C24 1.34
C17: C4 1.35, P8 1.83, C24 1.46
C22: H6 1.09, C9 1.52, C11 1.50, H15 1.10
C24: C11 1.34, C17 1.46, H20 1.09

Double bonds: C4=C17, C11=C24

SMILES: C=C(/C=C/CC)P(C)C

Atoms in the order of the SMILES: C4, C17, C24, C11, C22, C9, P8, C2, C3